## Conformers (calculated, isolated molecules, atoms numbered as in the SMILES, hydrogens last, ±0.4 kJ/mol)

### O/C(=C\[C@H]1CO1)Cc1ccncc1

conformer: shape | ΔE (kJ/mol)
- 1: H14-O1-C2-C3 0°; C2-C3-C4-C5 -66°; O1-C2-C7-C8 70°; C2-C7-C8-C9 -75°; hydrogen bond O1-H···O6 1.81 Å | 0.0
- 2: H14-O1-C2-C3 1°; C2-C3-C4-C5 -67°; O1-C2-C7-C8 66°; C2-C7-C8-C9 -94°; hydrogen bond O1-H···O6 1.81 Å | 0.2
- 3: H14-O1-C2-C3 0°; C2-C3-C4-C5 -66°; O1-C2-C7-C8 67°; C2-C7-C8-C9 -106°; hydrogen bond O1-H···O6 1.81 Å | 0.5
- 4: H14-O1-C2-C3 -3°; C2-C3-C4-C5 -64°; O1-C2-C7-C8 -71°; C2-C7-C8-C9 -106°; hydrogen bond O1-H···O6 1.81 Å | 1.0
- 5: H14-O1-C2-C3 -3°; C2-C3-C4-C5 -64°; O1-C2-C7-C8 -65°; C2-C7-C8-C9 124°; hydrogen bond O1-H···O6 1.82 Å | 1.6

### O/C(=C\CCl)Cc1cccs1

- 1: H12-O1-C2-C3 20°; C2-C3-C4-Cl5 -63°; O1-C2-C6-C7 -174°; C2-C6-C7-C8 -96° | 0.0
- 2: H12-O1-C2-C3 163°; C2-C3-C4-Cl5 108°; O1-C2-C6-C7 50°; C2-C6-C7-C8 -107° | 0.6
- 3: H12-O1-C2-C3 20°; C2-C3-C4-Cl5 -62°; O1-C2-C6-C7 -178°; C2-C6-C7-C8 93° | 0.6
- 4: H12-O1-C2-C3 -161°; C2-C3-C4-Cl5 118°; O1-C2-C6-C7 -54°; C2-C6-C7-C8 -74° | 3.3
- 5: H12-O1-C2-C3 -164°; C2-C3-C4-Cl5 -108°; O1-C2-C6-C7 -54°; C2-C6-C7-C8 -77° | 4.0

### O/C(=C/CCl)Cc1ccncc1

- 1: H13-O1-C2-C3 -4°; C2-C3-C4-Cl5 -104°; O1-C2-C6-C7 -70°; C2-C6-C7-C8 -66° | 0.0
- 2: H13-O1-C2-C3 -3°; C2-C3-C4-Cl5 -101°; O1-C2-C6-C7 -67°; C2-C6-C7-C8 -71° | 0.0
- 3: H13-O1-C2-C3 -2°; C2-C3-C4-Cl5 97°; O1-C2-C6-C7 -87°; C2-C6-C7-C8 -122° | 1.8
- 4: H13-O1-C2-C3 3°; C2-C3-C4-Cl5 -105°; O1-C2-C6-C7 74°; C2-C6-C7-C8 96° | 2.3
- 5: H13-O1-C2-C3 -2°; C2-C3-C4-Cl5 98°; O1-C2-C6-C7 -68°; C2-C6-C7-C8 123° | 2.8

### O/C(=C\CCl)Cc1ccncc1

- 1: H13-O1-C2-C3 20°; C2-C3-C4-Cl5 -63°; O1-C2-C6-C7 -175°; C2-C6-C7-C8 -91° | 0.0
- 2: H13-O1-C2-C3 20°; C2-C3-C4-Cl5 -61°; O1-C2-C6-C7 69°; C2-C6-C7-C8 98° | 1.7
- 3: H13-O1-C2-C3 -162°; C2-C3-C4-Cl5 118°; O1-C2-C6-C7 -56°; C2-C6-C7-C8 -53° | 4.3
- 4: H13-O1-C2-C3 -165°; C2-C3-C4-Cl5 -108°; O1-C2-C6-C7 -55°; C2-C6-C7-C8 -61° | 5.4

### O/C(=C/CF)Cc1ccc(C(F)(F)F)cc1

- 1: H17-O1-C2-C3 -2°; C2-C3-C4-F5 -92°; O1-C2-C6-C7 -71°; C2-C6-C7-C8 110°; C9-C10-C11-F12 47° | 0.0
- 2: H17-O1-C2-C3 -2°; C2-C3-C4-F5 -88°; O1-C2-C6-C7 -71°; C2-C6-C7-C8 98°; C9-C10-C11-F12 -108° | 0.2
- 3: H17-O1-C2-C3 -3°; C2-C3-C4-F5 106°; O1-C2-C6-C7 -76°; C2-C6-C7-C8 -105°; C9-C10-C11-F12 -24° | 2.8
- 4: H17-O1-C2-C3 -2°; C2-C3-C4-F5 106°; O1-C2-C6-C7 -76°; C2-C6-C7-C8 -104°; C9-C10-C11-F12 37° | 2.8
- 5: H17-O1-C2-C3 168°; C2-C3-C4-F5 -94°; O1-C2-C6-C7 57°; C2-C6-C7-C8 60°; C9-C10-C11-F12 86° | 7.4